Geometry and vibrations of C=C(C)c1cc(-c2ccc(C)cc2)on1, C13H13NO, computed (isolated molecules, Å, at the energy minimum)

Vibrational wavenumbers, cm⁻¹: 21, 32, 41, 67, 85, 137, 185, 203, 239, 254, 327, 353, 390, 408, 432, 490, 515, 520, 582, 644, 645, 656, 681, 725, 770, 802, 811, 837, 854, 916, 936, 964, 966, 968, 989, 1010, 1015, 1026, 1039, 1064, 1073, 1073, 1134, 1166, 1206, 1245, 1280, 1295, 1330, 1349, 1414, 1418, 1440, 1442, 1481, 1482, 1493, 1497, 1500, 1510, 1551, 1614, 1642, 1670, 1695, 3039, 3048, 3106, 3117, 3130, 3139, 3156, 3175, 3179, 3194, 3210, 3245, 3280
Zero-point energy: 595.8 kJ/mol
Entropy at 298.15 K (vibrations below 60 cm^-1 counted as 60): 494.1 J/(mol K)
Rotational constants (GHz): 2.344, 0.250, 0.227

28
C=C(C)c1cc(-c2ccc(C)cc2)on1 C13H13NO
C -0.158 -3.541 -2.891
C 0.089 -3.677 -1.584
C 0.338 -5.008 -0.941
C 0.125 -2.500 -0.708
C -0.049 -1.125 -1.033
C 0.080 -0.483 0.157
C 0.014 0.918 0.553
C 0.296 1.303 1.865
C 0.230 2.641 2.229
C -0.121 3.626 1.307
C -0.231 5.066 1.718
C -0.397 3.232 -0.004
C -0.332 1.899 -0.379
O 0.314 -1.385 1.132
N 0.343 -2.659 0.578
H -0.338 -2.576 -3.342
H -0.187 -4.406 -3.539
H 0.279 -5.802 -1.681
H 1.320 -5.028 -0.471
H -0.391 -5.196 -0.154
H -0.232 -0.689 -1.998
H 0.571 0.554 2.593
H 0.457 2.925 3.248
H 0.007 5.731 0.890
H -1.246 5.294 2.045
H 0.441 5.289 2.544
H -0.668 3.979 -0.738
H -0.556 1.618 -1.399